Calculated tautomers (isolated molecules, 298.15 K, machine-learned potential, ±0.6 kcal/mol)

tautomer A: tautomer B; ΔH (A to B) (kcal/mol); ΔG (A to B) (kcal/mol)
CC(=O)COc1cccc(CO)c1: CC(O)=COc1cccc(CO)c1; 7.1; 7.3
CC(=O)COc1cccc(CO)c1: C=C(O)COc1cccc(CO)c1; 11.1; 11.4
C#CCNC(=O)C(COC(C)=O)C(C)C: C#CCN=C(O)C(COC(C)=O)C(C)C; 15.3; 14.9
C#CCNC(=O)C(COC(C)=O)C(C)C: C#CCNC(O)=C(COC(C)=O)C(C)C; 24.5; 25.3
C#CCNC(=O)C(COC(C)=O)C(C)C: C#CCN=C(O)C(COC(=C)O)C(C)C; 40.6; 42.2
C#CCNC(=O)C(COC(C)=O)C(C)C: C#CCNC(=O)C(COC(=C)O)C(C)C; 27.7; 27.6
CC(C)C1CCC([N+](=O)[O-])C1: CC(C)C1CCC(=[N+]([O-])O)C1; 9.5; 9.3
COC(=O)C(C)N=[N+]=[N-]: COC(O)=C(C)N=[N+]=[N-]; 22.2; 21.7